**Proton affinities, calculated (isolated molecules, 298.15 K, ±2 kJ/mol)**

Cc1ccnc(NN)n1

ion formed: atom | proton affinity (kJ/mol)
- Cc1cc[nH+]c(NN)n1: N | 965

Cc1ccnnc1

- Cc1cc[nH+]nc1: N | 933
- Cc1ccn[nH+]c1: N | 929

Cc1ccnnn1

- Cc1ccn[nH+]n1: N | 896
- Cc1ccnn[nH+]1: N | 885

Cc1ccoc1C(=O)NC(=O)C1CCCCC1S

- Cc1ccoc1C(=[OH+])NC(=O)C1CCCCC1S: O | 930
- Cc1ccoc1C(=O)NC(=[OH+])C1CCCCC1S: O | 914

Cc1ccsc1C(=O)OC1CCC2(C(F)F)CCCNC2(O)S1

- Cc1ccsc1C(=O)OC1CCC2(C(F)F)CCC[NH2+]C2(O)S1: N | 964
- Cc1ccsc1C(=O)[OH+]C1CCC2(C(F)F)CCCNC2(O)S1: O | 828